Isomers, calculated (gas phase, 298.15 K):

C8H18Si (±0.8 kJ/mol)

isomer: ΔH relative to the lowest isomer listed (kJ/mol)
- CC[C@H]1C[C@@H]1[Si](C)(C)C: 0.0
- CC[C@H]1C[C@H]1[Si](C)(C)C: 7.9

C10H17ClF3N (±1 kJ/mol)

- CC(C)(CCl)[C@H]1CCNC[C@H]1C(F)(F)F: 0.0
- CC(C)(CCl)[C@H]1CCNC[C@@H]1C(F)(F)F: 4.4

C10H12ClNO (±1 kJ/mol)

- Nc1ccc(C[C@H](Cl)[C@H]2CO2)cc1: 0.0
- Nc1ccc(C[C@H](Cl)[C@@H]2CO2)cc1: 0.4

C10H17N4O3PS (±3 kJ/mol)

- CN(CS(C)(=O)=O)c1nc(N)cc([P@](C)CC=O)n1: 0.0
- CCO[C@H]1CN[C@H](NC(=O)c2nc(P(C)C)no2)S1: 110.8

C17H21N3O3 (±1.4 kJ/mol)

- NC[C@H]1OCC[C@H]1C#C[C@H]1CC[C@@H](CC(=O)c2ncccn2)O1: 0.0
- NC[C@H]1OCC[C@H]1C#C[C@@H]1CC[C@H](CC(=O)c2ncccn2)O1: 0.0
- NC[C@H]1OCC[C@H]1C#C[C@H]1CC[C@H](CC(=O)c2ncccn2)O1: 2.9
- NC[C@H]1OCC[C@H]1C#C[C@@H]1CC[C@@H](CC(=O)c2ncccn2)O1: 10.2

C7H7NO4S (±2 kJ/mol)

- COC(=O)c1nc(OC(C)=O)cs1: 0.0
- CS(=O)(=O)c1cc(C(=O)O)ccn1: 16.0
- O=C(Cc1cccs1)[C@H](O)[N+](=O)[O-]: 308.6
- O=[N+]([O-])CS(=O)(=O)c1ccccc1: 342.5

C11H14F3NOS (±3 kJ/mol)

- FC(F)(F)[C@H](Oc1ccsn1)C1CCCCC1: 0.0
- C[S@](=O)[C@@H](CN)Cc1ccc(C(F)(F)F)cc1: 52.0

C18H25NO3S (±4 kJ/mol)

- CC(C)[C@]1(C)CCC[C@](NCc2cccc(C=O)c2)(C(=O)O)S1: 0.0
- CN(C)C1(C(=O)O[C@H]2CS[C@@H](Oc3ccccc3)C2)CCCC1: 80.8
- C[C@H]1CN[C@]2(S(C)(=O)=O)[C@@H](CCO[C@H]2/C=C/c2ccccc2)C1: 130.8
- CC(C)[C@H]1CNC[C@H]2OC[C@H](Oc3ccccc3)CS[C@@]21C=O: 165.2